# Calculated electron affinities of radicals (isolated molecules, 298.15 K, ±2 kJ/mol)

radical                   anion                      electron affinity (kJ/mol)
[CH2]C(=O)OCNc1cccc(N)c1  [CH2-]C(=O)OCNc1cccc(N)c1  194.5
CC(=O)OCNc1cccc([NH])c1   CC(=O)OCNc1cccc([NH-])c1   164.6